Conformers, computed (gas phase, atoms numbered as in the SMILES, hydrogens last, machine-learned potential, ±0.4 kJ/mol):

CC(C)C(=O)c1nnc(C(C)(C)CCC[C@H]2CCSCO2)s1

conformer	shape	energy above the lowest (kJ/mol)
1	C1-C2-C4-O5 -122°; C2-C4-C6-N7 4°; N8-C9-C10-C11 0°; C9-C10-C13-C14 -61°; C10-C13-C14-C15 157°; C15 on C16 equatorial	0.00
2	C1-C2-C4-O5 22°; C2-C4-C6-N7 4°; N8-C9-C10-C11 -6°; C9-C10-C13-C14 -59°; C10-C13-C14-C15 173°; C15 on C16 equatorial	1.16
3	C1-C2-C4-O5 100°; C2-C4-C6-N7 -4°; N8-C9-C10-C11 -179°; C9-C10-C13-C14 -64°; C10-C13-C14-C15 171°; C15 on C16 equatorial	2.89
4	C1-C2-C4-O5 -101°; C2-C4-C6-N7 5°; N8-C9-C10-C11 44°; C9-C10-C13-C14 -162°; C10-C13-C14-C15 -67°; C15 on C16 equatorial	13.43
5	C1-C2-C4-O5 101°; C2-C4-C6-N7 -6°; N8-C9-C10-C11 126°; C9-C10-C13-C14 58°; C10-C13-C14-C15 -179°; C15 on C16 axial	14.32

C[C@H]1CCN(/C(=N/OC(=O)OC(O)O)C(C)(C)C)CS1

conformer	shape	energy above the lowest (kJ/mol)
1	C4-N5-C6-N7 -21°; C6-N7-O8-C9 -168°; N7-O8-C9-O10 5°; O8-C9-O11-C12 -178°; C9-O11-C12-O13 -65°; hydrogen bond O13-H···O10 2.13 Å; hydrogen bond O14-H···O10 2.16 Å	0.00
2	C4-N5-C6-N7 -20°; C6-N7-O8-C9 172°; N7-O8-C9-O10 178°; O8-C9-O11-C12 -179°; C9-O11-C12-O13 -65°; hydrogen bond O13-H···O10 2.13 Å; hydrogen bond O14-H···O10 2.12 Å	3.08
3	C4-N5-C6-N7 -21°; C6-N7-O8-C9 -178°; N7-O8-C9-O10 2°; O8-C9-O11-C12 175°; C9-O11-C12-O13 -83°	6.48
4	C4-N5-C6-N7 -121°; C6-N7-O8-C9 164°; N7-O8-C9-O10 -6°; O8-C9-O11-C12 178°; C9-O11-C12-O13 -64°; hydrogen bond O13-H···O10 2.14 Å; hydrogen bond O14-H···O10 2.15 Å	9.30
5	C4-N5-C6-N7 120°; C6-N7-O8-C9 -171°; N7-O8-C9-O10 3°; O8-C9-O11-C12 176°; C9-O11-C12-O13 64°; hydrogen bond O13-H···O10 2.05 Å	10.45

CC(=O)n1ccc2ncccc21

conformer	shape	energy above the lowest (kJ/mol)
1	C1-C2-N4-C5 0°	0.00
2	C1-C2-N4-C5 179°	7.19

O=[N+]([O-])c1cc(O)cc(OC(F)(F)F)c1CCCc1ccncc1

conformer	shape	energy above the lowest (kJ/mol)
1	O1-N2-C4-C5 150°; C5-C6-O7-H26 7°; C8-C9-O10-C11 -85°; C9-O10-C11-F12 -175°; C9-C15-C16-C17 113°	0.00
2	O1-N2-C4-C5 53°; C5-C6-O7-H26 -171°; C8-C9-O10-C11 13°; C9-O10-C11-F12 174°; C9-C15-C16-C17 -66°	2.84
3	O1-N2-C4-C5 -133°; C5-C6-O7-H26 -172°; C8-C9-O10-C11 18°; C9-O10-C11-F12 -69°; C9-C15-C16-C17 -107°	3.01
4	O1-N2-C4-C5 -37°; C5-C6-O7-H26 -179°; C8-C9-O10-C11 -58°; C9-O10-C11-F12 -47°; C9-C15-C16-C17 -85°	6.08